Bonds broken and formed (calculated, gas phase, 298.15 K, bond dissociation enthalpies in kcal/mol, ±0.5 kcal/mol):

CC(=O)OCOC(=O)CN + hydrogen ([H][H]) → acetic acid (CC(=O)O) + COC(=O)CN: ΔH -15.1 kcal/mol
  broken: O-C in CC(=O)OCOC(=O)CN 89.6, H-H in hydrogen ([H][H]) 104.1
  formed: O-H in acetic acid (CC(=O)O) 109.3, C-H in COC(=O)CN 99.5

COC(O)(S)CC1CCC1 + ammonia (N) → NS + COC(O)CC1CCC1: ΔH 15.2 kcal/mol
  broken: S-C in COC(O)(S)CC1CCC1 71.3, N-H in ammonia (N) 107.2
  formed: S-N in NS 66.6, C-H in COC(O)CC1CCC1 96.7

COCC(C)C[N+](=O)[O-] + water (O) → O=[N+]([O-])CO + CCCOC: ΔH 13.5 kcal/mol
  broken: C-C in COCC(C)C[N+](=O)[O-] 91.1, O-H in water (O) 118.6
  formed: C-O in O=[N+]([O-])CO 96.5, C-H in CCCOC 99.7